Computed enthalpies of isomers of C13H12O2 (isolated molecules, 298.15 K, from a machine-learned potential, ±1 kJ/mol):

isomer	ΔH relative to the lowest isomer listed (kJ/mol)
C#CCc1cccc(/C=C\CC(=O)O)c1	4.7
C#CCc1cccc(/C=C/CC(=O)O)c1	0.0